## Heats of reaction (computed, gas phase, 298.15 K, ±2 kJ/mol)

| reaction | type | ΔH (kJ/mol) | Gibbs energy of reaction (kJ/mol) | log10 K |
| --- | --- | --- | --- | --- |
| CC(N)(O)C(F)(F)F = C=C(N)C(F)(F)F + O | loss of water | 64 | 15 | -2.7 |
| CC(N)(O)C(F)(F)F + C = CC(F)(F)F + CC(N)O | exchange of groups with methane | 9 | 2 | -0.3 |
| CC(N)(O)C(F)(F)F + ClCl = NC(O)(CCl)C(F)(F)F + Cl | chlorination of a saturated carbon | -109 | -106 | 18.5 |
| CC(N)(O)C(F)(F)F + C = CC(C)(N)O + FC(F)F | exchange of groups with methane | 25 | 17 | -3.0 |
| CC(N)(O)C(F)F + ClCl = CC(N)(O)C(F)(F)Cl + Cl | chlorination of a saturated carbon | -120 | -117 | 20.4 |
| CC(N)(O)C(F)F = C=C(N)C(F)F + O | loss of water | 64 | 14 | -2.5 |
| CC(N)(O)C(F)F = CC(N)=C(F)F + O | loss of water | 90 | 40 | -7.0 |
| CC(N)(O)C(F)F + C = CC(F)F + CC(N)O | exchange of groups with methane | 20 | 9 | -1.6 |
| CC(N)(O)C(F)F + C = CC(C)(N)O + FCF | exchange of groups with methane | 32 | 24 | -4.2 |
| CC(N)(O)C(F)F + ClCl = NC(O)(CCl)C(F)F + Cl | chlorination of a saturated carbon | -109 | -107 | 18.7 |
| CC(N)(O)C1CC1 = CC(N)=C1CC1 + O | loss of water | 93 | 42 | -7.4 |
| CC(N)(O)C1CC1 + ClCl = NC(O)(CCl)C1CC1 + Cl | chlorination of a saturated carbon | -126 | -122 | 21.4 |
| CC(N)(O)C1CC1 + [H][H] = CCCC(C)(N)O | opening of the three-membered ring with hydrogen | -148 | -116 | 20.3 |
| CC(N)(O)C1CC1 + ClCl = CC(N)(O)C1(Cl)CC1 + Cl | chlorination of a saturated carbon | -127 | -123 | 21.6 |
| CC(N)(O)C1CC1 + C = CC(N)O + CC1CC1 | exchange of groups with methane | 31 | 21 | -3.7 |
| CC(N)(O)C1CC1 = C=C(N)C1CC1 + O | loss of water | 58 | 9 | -1.6 |
| CC(N)(O)C1CC1 + [H][H] = CC(C)C(C)(N)O | opening of the three-membered ring with hydrogen | -151 | -118 | 20.6 |
| CC(N)(O)C1CO1 = CC(N)=C1CO1 + O | loss of water | 106 | 55 | -9.6 |
| CC(N)(O)C1CO1 = C=C(N)C1CO1 + O | loss of water | 57 | 9 | -1.6 |
| CC(N)(O)C1CO1 + ClCl = CC(N)(O)C1OC1Cl + Cl | chlorination of a saturated carbon | -125 | -124 | 21.7 |
| CC(N)(O)C1CO1 + O = CC(N)(O)C(O)CO | opening of the epoxide with water | -97 | -50 | 8.8 |
| CC(N)(O)C1CO1 + ClCl = NC(O)(CCl)C1CO1 + Cl | chlorination of a saturated carbon | -110 | -108 | 19.0 |
| CC(N)(O)C1CO1 + C = CC + NC(O)C1CO1 | exchange of groups with methane | 34 | 29 | -5.1 |
| CC(N)(O)C=O + CN = CN=CC(C)(N)O + O | imine formation with methylamine | -27 | -21 | 3.7 |
| CC(N)(O)C=O + OO = CC(N)(O)C(=O)O + O | oxidation of the C(=O)-H group with hydrogen peroxide | -366 | -358 | 62.7 |
| CC(N)(O)C=O + CO = COC(O)C(C)(N)O | addition of methanol to the carbonyl group | -68 | -12 | 2.1 |
| CC(N)(O)C=O + C = CC(N)O + CC=O | exchange of groups with methane | 27 | 17 | -3.0 |
| CC(N)(O)C=O + NO = CC(N)(O)C=NO + O | oxime formation | -50 | -45 | 7.9 |
| CC(N)(O)C=O = C=C(N)C=O + O | loss of water | 39 | -7 | 1.2 |
| CC(N)(O)C=O + [H][H] = CC(N)(O)CO | hydrogenation of the C=O bond | -81 | -43 | 7.6 |
| CC(N)(O)C=O + C#N = CC(N)(O)C(O)C#N | addition of hydrogen cyanide to the carbonyl group | -67 | -19 | 3.3 |
| CC(N)(O)CC#N = CC(N)=CC#N + O | loss of water | 27 | -23 | 4.0 |
| CC(N)(O)CC#N + C = CC + N#CCC(N)O | exchange of groups with methane | 33 | 28 | -4.9 |
| CC(N)(O)CC#N + ClCl = CC(N)(O)C(Cl)C#N + Cl | chlorination of a saturated carbon | -96 | -93 | 16.3 |
| CC(N)(O)CC#N + ClCl = N#CCC(N)(O)CCl + Cl | chlorination of a saturated carbon | -112 | -110 | 19.3 |
| CC(N)(O)CC#N = C=C(N)CC#N + O | loss of water | 63 | 15 | -2.6 |
| CC(N)(O)CC#N + O = CC(N)(O)CC(N)=O | addition of water to the C≡N bond | -82 | -34 | 6.0 |
| CC(N)(O)CC#N + C = CC#N + CC(C)(N)O | exchange of groups with methane | 12 | 6 | -1.1 |
| CC(N)(O)CCl + C = CC(N)O + CCCl | exchange of groups with methane | 35 | 24 | -4.2 |
| CC(N)(O)CCl + O = CC(N)(O)CO + Cl | exchange of chlorine for hydroxyl | 22 | 24 | -4.2 |
| CC(N)(O)CCl = C=C(N)CCl + O | loss of water | 62 | 14 | -2.4 |
| CC(N)(O)CCl + ClCl = CC(N)(O)C(Cl)Cl + Cl | chlorination of a saturated carbon | -105 | -102 | 17.9 |
| CC(N)(O)CCl + ClCl = NC(O)(CCl)CCl + Cl | chlorination of a saturated carbon | -108 | -106 | 18.5 |
| CC(N)(O)CCl = CC(N)=CCl + O | loss of water | 50 | 1 | -0.2 |
| CC(N)(O)CN = CC(N)=CN + O | loss of water | 49 | -3 | 0.5 |
| CC(N)(O)CN = C=C(N)CN + O | loss of water | 61 | 13 | -2.3 |
| CC(N)(O)CN + C = CC(C)(N)O + CN | exchange of groups with methane | 30 | 21 | -3.7 |
| CC(N)(O)CN + ClCl = NCC(N)(O)CCl + Cl | chlorination of a saturated carbon | -119 | -115 | 20.2 |
| CC(N)(O)CN + ClCl = CC(N)(O)C(N)Cl + Cl | chlorination of a saturated carbon | -149 | -145 | 25.4 |
| CC(N)(O)CO + C = CC(C)(N)O + CO | exchange of groups with methane | 33 | 24 | -4.2 |
| CC(N)(O)CO + ClCl = NC(O)(CO)CCl + Cl | chlorination of a saturated carbon | -121 | -118 | 20.6 |
| CC(N)(O)CO + ClCl = CC(N)(O)C(O)Cl + Cl | chlorination of a saturated carbon | -144 | -139 | 24.4 |
| CC(N)(O)CO + C = CC + NC(O)CO | exchange of groups with methane | 35 | 31 | -5.5 |
| CC(N)(O)CO = C=C(N)CO + O | loss of water | 64 | 15 | -2.7 |
| CC(N)(O)CO = CC(N)(O)C=O + [H][H] | loss of hydrogen from the alcohol | 81 | 43 | -7.6 |
| CC(N)(O)CO = CC(N)=CO + O | loss of water | 53 | 4 | -0.6 |
| CC(N)(O)Cc1ccccc1 = CC(N)=Cc1ccccc1 + O | loss of water | 45 | -5 | 0.8 |
| CC(N)(O)Cc1ccccc1 + ClCl = CC(N)(O)C(Cl)c1ccccc1 + Cl | chlorination of a saturated carbon | -120 | -116 | 20.3 |
| CC(N)(O)Cc1ccccc1 + O[N+](=O)[O-] = CC(N)(O)Cc1cccc([N+](=O)[O-])c1 + O | nitration of the aromatic ring with nitric acid | -125 | -120 | 21.0 |
| CC(N)(O)Cc1ccccc1 + ClCl = CC(N)(O)Cc1ccccc1Cl + Cl | chlorination of the aromatic ring | -120 | -118 | 20.7 |
| CC(N)(O)Cc1ccccc1 + ClCl = CC(N)(O)Cc1ccc(Cl)cc1 + Cl | chlorination of the aromatic ring | -122 | -121 | 21.1 |
| CC(N)(O)Cc1ccccc1 = C=C(N)Cc1ccccc1 + O | loss of water | 60 | 10 | -1.8 |
| CC(N)(O)Cc1ccccc1 + C = CC(N)O + CCc1ccccc1 | exchange of groups with methane | 39 | 25 | -4.4 |
| CC(N)(O)Cc1ccccc1 + O[N+](=O)[O-] = CC(N)(O)Cc1ccccc1[N+](=O)[O-] + O | nitration of the aromatic ring with nitric acid | -117 | -108 | 19.0 |
| CC(N)(O)Cc1ccncc1 = CC(N)=Cc1ccncc1 + O | loss of water | 38 | -11 | 1.9 |
| CC(N)(O)Cc1ccncc1 + O[N+](=O)[O-] = CC(N)(O)Cc1ccncc1[N+](=O)[O-] + O | nitration of the aromatic ring with nitric acid | -111 | -104 | 18.3 |
| CC(N)(O)Cc1ccncc1 + ClCl = CC(N)(O)Cc1ccnc(Cl)c1 + Cl | chlorination of the aromatic ring | -129 | -127 | 22.3 |
| CC(N)(O)Cc1ccncc1 + ClCl = NC(O)(CCl)Cc1ccncc1 + Cl | chlorination of a saturated carbon | -122 | -119 | 20.9 |
| CC(N)(O)Cc1ccncc1 = C=C(N)Cc1ccncc1 + O | loss of water | 57 | 7 | -1.2 |
| CC(N)(O)Cc1ccncc1 + C = CC(C)(N)O + Cc1ccncc1 | exchange of groups with methane | 14 | 0 | -0.1 |
| CC(N)(O)Cc1ccncc1 + O[N+](=O)[O-] = CC(N)(O)Cc1ccnc([N+](=O)[O-])c1 + O | nitration of the aromatic ring with nitric acid | -122 | -117 | 20.5 |
| CC(N)(O)Cc1ccncc1 + ClCl = CC(N)(O)C(Cl)c1ccncc1 + Cl | chlorination of a saturated carbon | -121 | -117 | 20.5 |
| CC(N)(O)OC(F)(F)F + C = CC + NC(O)OC(F)(F)F | exchange of groups with methane | 29 | 21 | -3.8 |
| CC(N)(O)OC(F)(F)F = C=C(N)OC(F)(F)F + O | loss of water | 84 | 34 | -6.0 |
| CC(N)(O)OC(F)(F)F + ClCl = NC(O)(CCl)OC(F)(F)F + Cl | chlorination of a saturated carbon | -109 | -107 | 18.7 |